One bond to hydrogen stretched or pressed: computed positions (Å) and forces (eV/Å, ±0.009); atoms in the order of the SMILES, hydrogens last

| molecule | bond | relaxed length (Å) | length (Å) | force on H, away from its neighbour (eV/Å) | energy above the relaxed shape (eV) |
| --- | --- | --- | --- | --- | --- |
| C=C[C@@H](C)C[C@H](C=C)NC(C)=O | C11–H29 | 1.088 | 0.959 | 6.416 | 0.367 |

C=C[C@@H](C)C[C@H](C=C)NC(C)=O

Positions:
C1 -0.148 0.058 -2.554
C2 0.472 -0.667 -1.622
C3 -0.207 -1.620 -0.685
C4 0.250 -3.046 -1.000
C5 0.073 -1.309 0.789
C6 -0.472 0.030 1.310
C7 -1.955 0.131 1.097
C8 -2.610 1.168 0.580
N9 0.236 1.167 0.764
C10 1.274 1.745 1.428
C11 2.000 2.826 0.667
O12 1.597 1.426 2.560
H13 -1.224 0.023 -2.664
H14 0.402 0.700 -3.228
H15 1.554 -0.607 -1.536
H16 -1.285 -1.552 -0.858
H17 1.326 -3.143 -0.844
H18 -0.249 -3.766 -0.350
H19 0.035 -3.304 -2.035
H20 1.150 -1.335 0.974
H21 -0.369 -2.106 1.393
H22 -0.270 0.058 2.382
H23 -2.514 -0.747 1.407
H24 -3.685 1.143 0.472
H25 -2.096 2.066 0.268
H26 0.126 1.365 -0.214
H27 1.941 3.750 1.238
H28 1.598 2.993 -0.330
H29 2.925 2.583 0.602

Forces:
C1 0.011 0.012 0.004
C2 0.001 -0.004 0.002
C3 -0.021 -0.010 0.002
C4 0.020 -0.011 0.030
C5 0.029 0.000 0.000
C6 0.000 -0.012 -0.037
C7 -0.011 -0.019 0.011
C8 -0.021 -0.005 -0.008
N9 0.011 -0.005 0.017
C10 -0.161 0.006 -0.015
C11 -5.881 1.597 0.424
O12 0.038 0.007 -0.007
H13 -0.015 -0.004 -0.003
H14 -0.001 0.004 -0.006
H15 0.008 -0.003 0.002
H16 0.010 0.003 0.000
H17 -0.016 -0.005 -0.002
H18 0.007 0.019 -0.013
H19 -0.008 -0.005 -0.012
H20 -0.023 0.006 -0.002
H21 0.004 -0.004 0.002
H22 0.000 0.005 0.024
H23 0.003 0.016 -0.007
H24 0.021 0.009 0.007
H25 0.000 0.001 0.002
H26 -0.002 -0.003 0.005
H27 -0.111 0.010 -0.005
H28 -0.082 0.024 0.026
H29 6.189 -1.632 -0.440